## C58 fullerenes with a closed shell (±0.17 eV), computed

cage          pairs of pentagons that share an edge  roundness (shortest over longest axis)  energy above the lowest C58 cage with a closed shell (eV)
C58 no. 1201  5                                      0.88                                    1.44
C58 no. 1180  6                                      0.84                                    1.49
C58 no. 580   7                                      0.77                                    2.98
C58 no. 828   7                                      0.69                                    3.36
C58 no. 937   8                                      0.79                                    3.99
C58 no. 953   8                                      0.83                                    4.16
C58 no. 297   9                                      0.65                                    4.39
C58 no. 797   8                                      0.67                                    4.46
C58 no. 285   8                                      0.66                                    4.51
C58 no. 500   10                                     0.77                                    4.83
C58 no. 399   9                                      0.70                                    4.96
C58 no. 163   11                                     0.63                                    6.28

* * *

## C60 fullerenes with a closed shell (from a machine-learned potential, ±0.17 eV)

| cage | pairs of pentagons that share an edge | roundness (shortest over longest axis) | energy above the lowest C60 cage with a closed shell (eV) |
| --- | --- | --- | --- |
| C60 no. 305 | 9 | 0.60 | 8.77 |
| C60 no. 886 | 8 | 0.76 | 7.30 |
| C60 no. 233 | 9 | 0.61 | 9.08 |
| C60 no. 1101 | 9 | 0.79 | 8.13 |
| C60 no. 298 | 10 | 0.58 | 10.00 |
| C60 no. 1240 | 8 | 0.68 | 7.95 |
| C60 no. 1580 | 5 | 0.75 | 5.20 |
| C60 no. 527 | 7 | 0.72 | 6.51 |
| C60 no. 928 | 7 | 0.73 | 7.08 |
| C60 no. 1370 | 7 | 0.79 | 7.18 |
| C60 no. 955 | 8 | 0.78 | 7.46 |
| C60 no. 551 | 6 | 0.73 | 5.34 |